Computed reaction thermochemistry (isolated molecules, 298.15 K, machine-learned potential, ±0.02 eV):

reaction: reaction enthalpy (eV)
OC(Cl)CF ⇌ O=C(Cl)CF + hydrogen ([H][H]): 0.609
OC(Cl)CF ⇌ OC=CF + hydrogen chloride (Cl): 0.656
C=CN(C)CC(C)(C)C + bromine (BrBr) ⇌ CN(CC(C)(C)C)C(Br)CBr: -1.338
C=CN(C)CC(C)(C)C + hydrogen ([H][H]) ⇌ CCN(C)CC(C)(C)C: -1.018
CCN=CCOC + chlorine (ClCl) ⇌ COCC=NC(C)Cl + hydrogen chloride (Cl): -1.343
CCN=CCOC + chlorine (ClCl) ⇌ COCC=NCCCl + hydrogen chloride (Cl): -1.259
CCCOCN(C)C + chlorine (ClCl) ⇌ CN(C)COCCCCl + hydrogen chloride (Cl): -1.277
CCCOCN(C)C + methane (C) ⇌ ethane (CC) + CCOCN(C)C: 0.118
O=Cc1ccc(F)cc1 + hydrogen peroxide (OO) ⇌ O=C(O)c1ccc(F)cc1 + water (O): -3.785
O=Cc1ccc(F)cc1 + water (O) ⇌ OC(O)c1ccc(F)cc1: -0.141